# Isomers (computed, gas phase, 298.15 K)

## C8H10BrNO (±0.009 eV)

isomer	relative enthalpy (eV)
CC(=O)N/C=C/C=C\C=C\Br	0.085
CC(=O)N/C=C/C=C/C=C/Br	0.035
CC(=O)N/C=C/C=C/C=C\Br	0.000
CC(=O)N/C=C/C=C\C=C/Br	0.072

## C9H13F3O (±0.01 eV)

isomer	relative enthalpy (eV)
FC(F)(F)[C@H]1CC[C@H]([C@@H]2CO2)CC1	0.000
FC(F)(F)[C@H]1CC[C@@H]([C@@H]2CO2)CC1	0.071

## C11H11NO (±0.01 eV)

isomer	relative enthalpy (eV)
N#CC/C=C/[C@@H]1C[C@@H]1c1ccco1	0.016
N#CC/C=C\[C@@H]1C[C@H]1c1ccco1	0.033
N#CC/C=C\[C@@H]1C[C@@H]1c1ccco1	0.028
N#CC/C=C/[C@@H]1C[C@H]1c1ccco1	0.000

## C12H18BrFN2OS (±0.012 eV)

isomer	relative enthalpy (eV)
N#C[C@@H]1SCCN(CCO)[C@@H]2[C@H]1[C@@H](Br)CC[C@@H]2F	0.073
N#C[C@@H]1SCCN(CCO)[C@@H]2[C@@H]1[C@@H](Br)CC[C@H]2F	0.160
N#C[C@@H]1SCCN(CCO)[C@@H]2[C@@H]1[C@H](Br)CC[C@H]2F	0.000
N#C[C@@H]1SCCN(CCO)[C@@H]2[C@H]1[C@@H](Br)CC[C@H]2F	0.094

## C12H22N2O3 (±0.012 eV)

isomer	relative enthalpy (eV)
CO[C@@]12OCN[C@H](C)[C@@H]1CCC[C@@H]2NC(C)=O	0.031
CO[C@@]12OCN[C@@H](C)[C@@H]1CCC[C@H]2NC(C)=O	0.253
CO[C@@]12OCN[C@@H](C)[C@H]1CCC[C@H]2NC(C)=O	0.205
CO[C@@]12OCN[C@@H](C)[C@@H]1CCC[C@@H]2NC(C)=O	0.000

## C10H21N3O2 (±0.011 eV)

isomer	relative enthalpy (eV)
CN[C@@H]1[C@@H](N)[C@@H](CN)[C@@H]2[C@@H](OC)OC[C@H]12	0.000
CN[C@@H]1[C@@H](N)[C@H](CN)[C@H]2[C@@H](OC)OC[C@H]12	0.432
CN[C@@H]1[C@@H](N)[C@H](CN)[C@@H]2[C@H](OC)OC[C@H]12	0.085
CN[C@@H]1[C@@H](N)[C@@H](CN)[C@@H]2[C@@H](OC)OC[C@@H]12	0.431

## C7H9N3O2 (±0.01 eV)

isomer	relative enthalpy (eV)
O/N=C/OCCc1ccncn1	0.000
O/N=C\OCCc1ccncn1	0.072

## C7H6N6O3S2 (±0.03 eV)

isomer	relative enthalpy (eV)
NS(=O)(=O)c1cnnnc1C(=O)Nc1nccs1	0.516
NC(=O)N(c1cnns1)S(=O)(=O)c1ncccn1	0.000
CC(=O)Nc1nnncc1S(=O)(=O)c1ncns1	1.106